Electron affinities of radicals (calculated, isolated molecules, 298.15 K, from a machine-learned potential, ±0.02 eV)

radical	anion	electron affinity (eV)
[CH2]S(=O)C1C2C=CC=CC21	[CH2-]S(=O)C1C2C=CC=CC21	1.960
CS(=O)[C]1C2C=CC=CC12	CS(=O)[C-]1C2C=CC=CC12	2.074